Computed conformers (isolated molecules, atoms numbered as in the SMILES, hydrogens last, ±0.004 eV):

C[C@H]1Cc2cnsc2N[C@H]1S(=O)(=O)c1cc(NO)no1:

conformer,shape,relative energy (eV)
1,N9-C10-S11-O12 -161°; C10-S11-C14-C15 -83°; C15-C16-N17-O18 53°; C16-N17-O18-H32 -125°,0.000
2,N9-C10-S11-O12 81°; C10-S11-C14-C15 113°; C15-C16-N17-O18 42°; C16-N17-O18-H32 -124°,0.048
3,N9-C10-S11-O12 -41°; C10-S11-C14-C15 -130°; C15-C16-N17-O18 46°; C16-N17-O18-H32 -127°,0.051
4,N9-C10-S11-O12 -166°; C10-S11-C14-C15 -90°; C15-C16-N17-O18 -159°; C16-N17-O18-H32 -110°,0.083

C[C@H]1Cc2cnsc2N[C@@H]1S(=O)(=O)c1cc(NO)no1:

conformer,shape,relative energy (eV)
1,N9-C10-S11-O12 -167°; C10-S11-C14-C15 91°; C15-C16-N17-O18 -35°; C16-N17-O18-H32 126°,0.000
2,N9-C10-S11-O12 -159°; C10-S11-C14-C15 -104°; C15-C16-N17-O18 42°; C16-N17-O18-H32 -128°,0.012
3,N9-C10-S11-O12 170°; C10-S11-C14-C15 -115°; C15-C16-N17-O18 45°; C16-N17-O18-H32 -127°,0.054